Calculated reaction enthalpies from bond strengths (gas phase, 298.15 K, bond dissociation enthalpies in kJ/mol, from a machine-learned potential, ±2 kJ/mol)

COCC=COC(C)=O + hydrogen peroxide, OO -> COCC(O)=COC(C)=O + water, O
Broken: C-H in COCC=COC(C)=O 469.2, O-O in hydrogen peroxide, OO 209.5
Formed: C-O in COCC(O)=COC(C)=O 465.3, H-O in water, O 496.4
ΔH = 678.7 - 961.7 = -283.0 kJ/mol